**Isomers, calculated (gas phase, 298.15 K, machine-learned potential, ±1.1 kJ/mol)**

**C20H37N3**

isomer: ΔH relative to the lowest isomer listed (kJ/mol)
- C1CNCCCC(CCN2CNC[C@@H]3CCC[C@H]4CCC[C@@]432)C1: 68
- C1CNCCCC(CCN2CNC[C@@H]3CCC[C@@H]4CCC[C@]432)C1: 9
- C1CNCCCC(CCN2CNC[C@@H]3CCC[C@@H]4CCC[C@@]432)C1: 1
- C1CNCCCC(CCN2CNC[C@@H]3CCC[C@H]4CCC[C@]432)C1: 0

**C7H13NO**

- C1CC[C@@H]2OC[C@H]2NC1: 19
- C1CC[C@@H]2OC[C@@H]2NC1: 0